Calculated bond lengths and angles of CSCC(=O)C(=O)CN (gas phase, atoms numbered as in the SMILES, hydrogens last)

| bond | length (Å) |
| --- | --- |
| C1-S2 | 1.801 |
| S2-C3 | 1.813 |
| C3-C4 | 1.496 |
| C4=O5 | 1.213 |
| C4-C6 | 1.535 |
| C6=O7 | 1.209 |
| C6-C8 | 1.513 |
| C8-N9 | 1.445 |

| angle | value (degrees) |
| --- | --- |
| C1-S2-C3 | 99.2 |
| S2-C3-C4 | 104.8 |
| C3-C4-O5 | 124.0 |
| C3-C4-C6 | 116.2 |
| O5-C4-C6 | 119.8 |
| C4-C6-O7 | 119.7 |
| C4-C6-C8 | 116.5 |
| O7-C6-C8 | 123.7 |
| C6-C8-N9 | 115.3 |